## Computed bonds broken and formed (isolated molecules, 298.15 K, bond dissociation enthalpies in kJ/mol, from a machine-learned potential, ±2 kJ/mol)

CS(=O)(=O)CCC#N + O (water) -> CS(=O)(=O)CO + CC#N (acetonitrile): ΔH 40.8 kJ/mol
  broken: C-C in CS(=O)(=O)CCC#N 353.8, O-H in O (water) 496.4
  formed: C-O in CS(=O)(=O)CO 406.3, C-H in CC#N (acetonitrile) 403.1